Electron affinities of radicals (computed, isolated molecules, 298.15 K, ±2 kJ/mol)

{"radical": "[O]N=CCCc1ccccc1", "anion": "[O-]N=CCCc1ccccc1", "electron_affinity_kj_per_mol": 161.6}
{"radical": "CC(C)C1CCC([S])C1", "anion": "CC(C)C1CCC([S-])C1", "electron_affinity_kj_per_mol": 204.4}